Conformers of C=CO[C@H](C=C)c1ccc(Cl)cc1 (computed, gas phase, atoms numbered as in the SMILES, hydrogens last, from a machine-learned potential, ±0.4 kJ/mol)

conformer	shape	ΔE (kJ/mol)
1	C1-C2-O3-C4 -3°; C2-O3-C4-C5 -162°; O3-C4-C5-C6 -129°; O3-C4-C7-C8 -146°	0.0
2	C1-C2-O3-C4 -2°; C2-O3-C4-C5 -165°; O3-C4-C5-C6 0°; O3-C4-C7-C8 -142°	0.9
3	C1-C2-O3-C4 1°; C2-O3-C4-C5 -78°; O3-C4-C5-C6 130°; O3-C4-C7-C8 180°	3.9
4	C1-C2-O3-C4 -180°; C2-O3-C4-C5 -172°; O3-C4-C5-C6 0°; O3-C4-C7-C8 -132°	6.2
5	C1-C2-O3-C4 -172°; C2-O3-C4-C5 -68°; O3-C4-C5-C6 123°; O3-C4-C7-C8 -150°	7.2